# Bonds broken and formed, calculated (gas phase, 298.15 K, bond dissociation enthalpies in kJ/mol, ±2 kJ/mol)

NCC1C=CC(c2ccc([N+](=O)[O-])cc2)C=C1 + C -> CC1C=CC(c2ccc([N+](=O)[O-])cc2)C=C1 + CN: ΔH 23.7 kJ/mol
  broken: C-C in NCC1C=CC(c2ccc([N+](=O)[O-])cc2)C=C1 248.2, C-H in C 438.0
  formed: C-C in CC1C=CC(c2ccc([N+](=O)[O-])cc2)C=C1 274.7, C-H in CN 387.8

CCCC=CC(=O)CSC + [H][H] -> CC=CC(=O)CSC + CC: ΔH -42.6 kJ/mol
  broken: C-C in CCCC=CC(=O)CSC 298.6, H-H in [H][H] 435.4
  formed: C-H in CC=CC(=O)CSC 353.8, C-H in CC 422.8